Computed geometry (isolated molecules, Å, at the energy minimum)

CC[C@@H](Nc1nnn[nH]1)[C@@H](N)/C=N/c1ccccn1, C11H16N8

Rotational constants (GHz): 0.532, 0.284, 0.217

35
CC[C@@H](Nc1nnn[nH]1)[C@@H](N)/C=N/c1ccccn1 C11H16N8
C -2.303 -1.344 -2.426
C -1.358 -1.477 -1.240
C 0.104 -1.536 -1.664
N 0.588 -0.329 -2.366
C 0.001 0.913 -2.239
N -0.279 1.690 -3.269
N -0.746 2.848 -2.739
N -0.773 2.794 -1.456
N -0.298 1.572 -1.110
C 1.057 -1.904 -0.512
N 2.376 -2.162 -1.073
C 1.050 -0.818 0.514
N 0.423 -0.924 1.619
C 0.338 0.248 2.396
C 0.459 0.169 3.782
C 0.350 1.337 4.516
C 0.094 2.535 3.854
C -0.040 2.510 2.475
N 0.084 1.390 1.753
H -2.131 -0.422 -2.979
H -3.340 -1.343 -2.094
H -2.174 -2.178 -3.117
H -1.521 -0.662 -0.535
H -1.574 -2.395 -0.691
H 0.220 -2.347 -2.386
H 0.739 -0.494 -3.349
H -0.172 1.369 -0.111
H 0.679 -2.816 -0.050
H 2.710 -1.330 -1.546
H 3.040 -2.391 -0.346
H 1.586 0.100 0.248
H 0.637 -0.789 4.245
H 0.451 1.316 5.592
H -0.013 3.464 4.392
H -0.262 3.408 1.914

CC[C@@H](Nc1nnn[nH]1)[C@H](N)/C=N/c1ccccn1, C11H16N8

Rotational constants (GHz): 0.556, 0.248, 0.185

35
CC[C@@H](Nc1nnn[nH]1)[C@H](N)/C=N/c1ccccn1 C11H16N8
C -2.911 -1.080 2.766
C -2.716 0.180 1.932
C -1.556 0.062 0.949
N -1.841 -0.983 -0.043
C -1.074 -2.120 -0.062
N -1.491 -3.346 -0.297
N -0.363 -4.113 -0.278
N 0.683 -3.408 -0.032
N 0.250 -2.134 0.121
C -1.265 1.399 0.253
N -2.252 1.815 -0.734
C 0.085 1.481 -0.405
N 0.998 0.602 -0.274
C 2.242 0.871 -0.905
C 2.978 -0.213 -1.384
C 4.195 0.039 -1.995
C 4.639 1.353 -2.088
C 3.837 2.357 -1.564
N 2.656 2.133 -0.982
H -3.749 -0.966 3.450
H -2.020 -1.291 3.357
H -3.107 -1.951 2.142
H -3.631 0.406 1.375
H -2.532 1.033 2.587
H -0.663 -0.230 1.505
H -2.818 -1.228 -0.104
H 0.850 -1.317 0.192
H -1.244 2.174 1.028
H -2.421 1.055 -1.383
H -3.132 2.050 -0.296
H 0.249 2.378 -1.003
H 2.595 -1.219 -1.289
H 4.788 -0.775 -2.387
H 5.587 1.596 -2.545
H 4.154 3.391 -1.606

CC[C@@](O)(C(F)F)[C@@H](O)n1cncc1C#N, C9H11F2N3O2

Rotational constants (GHz): 0.842, 0.468, 0.410

27
CC[C@@](O)(C(F)F)[C@@H](O)n1cncc1C#N C9H11F2N3O2
C 1.065 -0.812 3.115
C 1.281 -0.909 1.611
C 0.190 -0.247 0.764
O -1.043 -0.782 1.199
C 0.195 1.258 0.994
F -0.899 1.833 0.431
F 1.295 1.806 0.414
C 0.469 -0.641 -0.717
O 0.043 -1.943 -0.934
N -0.075 0.256 -1.738
C 0.670 1.022 -2.572
N -0.053 1.684 -3.449
C -1.342 1.331 -3.182
C -1.386 0.444 -2.133
C -2.483 -0.149 -1.474
N -3.360 -0.621 -0.877
H 0.085 -1.192 3.390
H 1.154 0.209 3.482
H 1.819 -1.404 3.630
H 1.315 -1.957 1.313
H 2.239 -0.466 1.333
H -1.783 -0.314 0.794
H 0.193 1.515 2.050
H 1.545 -0.600 -0.876
H -0.704 -2.101 -0.340
H 1.743 1.060 -2.490
H -2.175 1.719 -3.741

CC[C@@](O)(c1cncnn1)[C@@]1(C(C)(C)C)CSc2onnc2C1, C15H21N5O2S

Rotational constants (GHz): 0.324, 0.281, 0.195

44
CC[C@@](O)(c1cncnn1)[C@@]1(C(C)(C)C)CSc2onnc2C1 C15H21N5O2S
C -0.019 -1.613 2.998
C 0.523 -1.312 1.605
C -0.482 -0.568 0.710
O -1.583 -1.441 0.529
C -0.980 0.663 1.477
C -0.168 1.527 2.232
N -0.688 2.528 2.911
C -2.018 2.658 2.802
N -2.838 1.864 2.132
N -2.292 0.838 1.478
C 0.064 -0.141 -0.730
C 0.753 -1.315 -1.549
C -0.043 -2.626 -1.523
C 0.869 -0.911 -3.030
C 2.191 -1.626 -1.097
C -1.224 0.320 -1.481
S -1.156 1.727 -2.651
C -0.395 2.786 -1.524
O -0.627 4.083 -1.382
N 0.247 4.496 -0.279
N 0.868 3.482 0.116
C 0.521 2.373 -0.614
C 1.105 1.010 -0.574
H 0.667 -2.272 3.528
H -0.144 -0.717 3.604
H -0.983 -2.114 2.927
H 1.462 -0.760 1.675
H 0.745 -2.256 1.119
H -2.380 -0.939 0.756
H 0.903 1.393 2.298
H -2.482 3.483 3.323
H -1.072 -2.491 -1.851
H -0.080 -3.083 -0.539
H 0.437 -3.329 -2.206
H 1.388 0.035 -3.175
H -0.101 -0.836 -3.518
H 1.435 -1.683 -3.552
H 2.862 -0.779 -1.230
H 2.572 -2.432 -1.724
H 2.267 -1.957 -0.067
H -1.993 0.611 -0.774
H -1.633 -0.497 -2.068
H 1.703 0.875 0.324
H 1.805 0.945 -1.406

CC[C@@](O)(c1cncnn1)[C@]1(C(C)(C)C)CSc2onnc2C1, C15H21N5O2S

Rotational constants (GHz): 0.345, 0.223, 0.176

44
CC[C@@](O)(c1cncnn1)[C@]1(C(C)(C)C)CSc2onnc2C1 C15H21N5O2S
C -2.192 -2.695 -0.781
C -1.446 -1.389 -1.034
C -0.667 -0.885 0.194
O -1.596 -0.704 1.242
C 0.286 -2.013 0.619
C 1.035 -2.812 -0.263
N 1.790 -3.797 0.179
C 1.781 -3.962 1.511
N 1.078 -3.266 2.388
N 0.310 -2.283 1.915
C 0.121 0.501 -0.020
C -0.796 1.664 -0.606
C -2.211 1.683 -0.005
C -0.237 3.065 -0.286
C -0.899 1.612 -2.140
C 1.320 0.178 -0.944
S 2.544 1.473 -1.322
C 2.733 1.948 0.322
O 3.748 2.702 0.728
N 3.518 2.895 2.159
N 2.469 2.286 2.459
C 1.907 1.670 1.363
C 0.643 0.885 1.390
H -2.853 -2.589 0.076
H -2.795 -2.951 -1.650
H -1.521 -3.533 -0.590
H -0.773 -1.498 -1.886
H -2.171 -0.632 -1.309
H -1.223 -1.132 2.027
H 1.006 -2.656 -1.333
H 2.397 -4.750 1.919
H -2.806 0.803 -0.222
H -2.182 1.788 1.078
H -2.732 2.550 -0.413
H -0.184 3.259 0.784
H 0.738 3.245 -0.728
H -0.926 3.797 -0.710
H -1.611 2.372 -2.464
H -1.243 0.658 -2.530
H 0.056 1.850 -2.607
H 0.984 -0.161 -1.923
H 1.913 -0.614 -0.496
H -0.126 1.447 1.918
H 0.813 -0.009 1.990

CC[C@@H](O)/C(=N/O/C=C/c1ccc(SC)cc1)c1nnn[nH]1, C14H17N5O2S

Rotational constants (GHz): 0.640, 0.073, 0.067

39
CC[C@@H](O)/C(=N/O/C=C/c1ccc(SC)cc1)c1nnn[nH]1 C14H17N5O2S
C -4.558 2.612 3.791
C -3.702 1.422 3.386
C -2.237 1.818 3.221
O -1.668 2.319 4.411
C -1.417 0.669 2.669
N -1.055 0.776 1.443
O -0.343 -0.340 0.990
C 0.086 -0.129 -0.304
C 1.014 -0.928 -0.829
C 1.511 -0.831 -2.202
C 0.817 -0.161 -3.219
C 1.345 -0.056 -4.491
C 2.585 -0.632 -4.802
S 3.151 -0.433 -6.452
C 4.746 -1.254 -6.422
C 3.271 -1.321 -3.806
C 2.734 -1.415 -2.526
C -1.123 -0.454 3.555
N -1.440 -0.483 4.839
N -1.014 -1.676 5.309
N -0.459 -2.367 4.368
N -0.517 -1.615 3.264
H -4.203 3.041 4.724
H -5.597 2.314 3.922
H -4.524 3.391 3.029
H -4.053 1.006 2.439
H -3.772 0.630 4.134
H -2.164 2.622 2.488
H -1.696 1.607 5.063
H -0.395 0.703 -0.795
H 1.458 -1.687 -0.196
H -0.154 0.270 -3.018
H 0.794 0.466 -5.262
H 5.417 -0.782 -5.707
H 5.154 -1.136 -7.423
H 4.644 -2.314 -6.203
H 4.224 -1.787 -4.009
H 3.285 -1.947 -1.761
H -0.144 -1.919 2.382